Reaction energies (computed, gas phase, 298.15 K, machine-learned potential, ±4 kJ/mol):

reaction	type	heat of reaction (kJ/mol)
OCc1cccc(-c2ccccc2)c1 + O[N+](=O)[O-] = O=[N+]([O-])c1ccc(-c2cccc(CO)c2)cc1 + O	nitration of the aromatic ring with nitric acid	-130.2
OCc1cccc(C(F)(F)F)c1 + ClCl = OCc1cc(C(F)(F)F)ccc1Cl + Cl	chlorination of the aromatic ring	-123.1